Distorted molecules: computed positions (Å) and forces (eV/Å, ±0.009); atoms in the order of the SMILES, hydrogens last

# CP(C)/C=N\C(=O)Cc1cccs1

Energy above the relaxed shape: 0.478 eV

Positions:
C1 -2.392 1.381 -1.050
P2 -1.097 0.857 0.154
C3 -1.956 1.522 1.692
C4 -1.583 -0.889 0.363
N5 -0.909 -1.825 0.939
C6 0.283 -1.497 1.555
O7 0.314 -0.938 2.595
C8 1.548 -2.035 0.827
C9 1.844 -1.123 -0.298
C10 2.703 -0.055 -0.280
C11 2.734 0.650 -1.514
C12 2.018 0.103 -2.464
S13 1.167 -1.323 -1.874
H14 -3.383 1.069 -0.765
H15 -2.328 2.439 -1.173
H16 -2.118 0.913 -2.017
H17 -1.926 2.577 1.692
H18 -2.964 1.086 1.787
H19 -1.392 1.090 2.565
H20 -2.581 -1.194 -0.131
H21 2.342 -2.054 1.513
H22 1.333 -3.020 0.451
H23 3.199 0.240 0.597
H24 3.343 1.551 -1.694
H25 1.813 0.369 -3.479

Forces:
C1 0.945 -1.326 -0.722
P2 -0.390 0.938 0.643
C3 0.792 -2.718 0.697
C4 -1.235 -1.389 -0.605
N5 -1.295 0.700 -1.091
C6 1.114 -1.467 -1.466
O7 0.319 1.268 2.136
C8 -1.955 0.462 -0.372
C9 0.820 0.430 -0.717
C10 -1.071 -0.387 -0.566
C11 2.256 1.899 1.357
C12 -2.382 -2.236 -1.417
S13 0.327 0.603 -0.084
H14 -0.366 -0.020 0.123
H15 -0.065 0.735 -0.022
H16 -0.321 0.298 0.366
H17 -0.134 1.077 0.043
H18 0.156 0.542 -0.238
H19 -0.360 0.710 -0.739
H20 1.428 0.295 0.803
H21 0.979 -0.024 0.913
H22 -0.046 -0.485 0.009
H23 0.647 0.347 0.904
H24 -0.377 -0.564 0.263
H25 0.211 0.312 -0.218

Bond to hydrogen, length, relaxed length, force on H away from its neighbour:
C1–H14 1.077 1.092 0.375
C1–H15 1.067 1.088 0.727
C1–H16 1.109 1.090 -0.524
C3–H17 1.055 1.089 1.073
C3–H18 1.102 1.090 -0.378
C3–H19 1.126 1.088 -1.026
C4–H20 1.155 1.093 -1.656
C8–H21 1.049 1.088 1.338
C8–H22 1.076 1.089 0.450
C10–H23 1.050 1.080 1.158
C11–H24 1.102 1.078 -0.712
C12–H25 1.069 1.076 0.244

# Cc1ccc(CC(=O)/C=C(\O)CC#N)cc1

Energy above the relaxed shape: 0.461 eV

Positions:
C1 3.187 -2.206 2.131
C2 2.475 -1.340 1.195
C3 1.902 -1.876 0.030
C4 1.329 -1.055 -0.927
C5 1.283 0.371 -0.742
C6 0.577 1.263 -1.700
C7 -0.699 1.798 -1.119
O8 -0.844 3.006 -0.765
C9 -1.758 0.817 -0.872
C10 -2.930 1.236 -0.308
O11 -3.191 2.506 0.011
C12 -4.108 0.322 -0.029
C13 -3.907 -1.012 -0.458
N14 -3.737 -2.132 -0.794
C15 1.908 0.896 0.380
C16 2.493 0.028 1.326
H17 3.242 -1.794 3.110
H18 4.233 -2.488 1.812
H19 2.660 -3.196 2.277
H20 1.913 -2.894 -0.148
H21 0.769 -1.457 -1.788
H22 0.367 0.728 -2.626
H23 1.195 2.108 -1.965
H24 -1.653 -0.232 -1.157
H25 -2.340 2.984 -0.176
H26 -5.019 0.758 -0.543
H27 -4.299 0.405 1.048
H28 1.906 1.975 0.533
H29 2.978 0.476 2.181

Forces:
C1 0.634 -2.721 0.391
C2 0.009 0.065 -1.443
C3 -0.175 1.999 -0.039
C4 -0.943 1.438 -0.045
C5 0.490 -1.716 0.348
C6 0.040 0.506 -0.676
C7 -0.911 0.786 1.068
O8 0.537 -1.796 -0.790
C9 -0.262 0.375 0.027
C10 -0.085 0.050 -0.498
O11 0.035 -0.771 0.148
C12 -0.799 2.446 0.023
C13 0.518 -4.072 -0.946
N14 -0.380 2.645 0.724
C15 -0.018 -0.381 0.288
C16 -0.206 1.248 -0.101
H17 0.203 0.550 0.776
H18 -1.022 0.504 0.152
H19 0.455 0.993 -0.331
H20 0.026 -1.968 -0.135
H21 0.590 0.009 0.427
H22 -0.181 -0.078 0.031
H23 0.216 0.293 -0.010
H24 0.120 0.462 0.160
H25 0.093 0.189 -0.102
H26 0.979 -0.443 0.528
H27 -0.081 -0.310 -0.177
H28 0.080 -0.271 0.061
H29 0.036 -0.029 0.141

Bond to hydrogen, length, relaxed length, force on H away from its neighbour:
C1–H17 1.064 1.088 0.938
C1–H18 1.129 1.091 -1.115
C1–H19 1.131 1.088 -1.124
C3–H20 1.034 1.082 1.962
C4–H21 1.103 1.083 -0.636
C6–H22 1.090 1.091 0.047
C6–H23 1.080 1.088 0.355
C9–H24 1.092 1.079 -0.474
O11–H25 0.994 0.994 0.190
C12–H26 1.133 1.090 -1.197
C12–H27 1.097 1.091 -0.183
C15–H28 1.090 1.083 -0.260
C16–H29 1.080 1.083 0.116